# Conformers of FC(F)/C=C/C=C/c1ccncc1 (calculated, gas phase, atoms numbered as in the SMILES, hydrogens last, ±0.004 eV)

| conformer | shape | ΔE (eV) |
| --- | --- | --- |
| 1 | F1-C2-C4-C5 122°; C4-C5-C6-C7 179°; C6-C7-C8-C9 -5° | 0.000 |
| 2 | F1-C2-C4-C5 120°; C4-C5-C6-C7 31°; C6-C7-C8-C9 -168° | 0.130 |